Binding of pairs of molecules, computed (gas phase, best geometry found, against the relaxed molecules far apart, ±0.4 kJ/mol)

pair                                                    binding energy (kJ/mol)
O=C(S)CF with F (hydrogen fluoride)                     35.7
[NH4+] (ammonium) with O=c1cc[nH]c(=O)[nH]1 (uracil)    124.5
CSC=S with c1cnc[nH]1                                   32.7
CC=O (acetaldehyde) with O=c1cc[nH]c(=O)[nH]1 (uracil)  44.6